Distorted molecules: computed positions (Å), relaxed positions (Å), forces (eV/Å, ±0.009) and work on the way back, half of force times distance (eV); atoms in the order of the SMILES, hydrogens last

N/N=C/c1cccs1:

atom x y z x0 y0 z0 Fx Fy Fz work
N1 -2.710 -1.948 -0.114 -2.711 -1.975 -0.095 1.359 -2.190 3.971 0.067
N2 -1.766 -1.073 -0.472 -1.776 -1.047 -0.498 0.414 0.935 -1.241 0.026
C3 -0.786 -0.849 0.308 -0.809 -0.817 0.307 -0.223 0.595 0.296 0.012
C4 0.138 0.232 0.010 0.184 0.195 0.013 1.872 -1.145 2.938 0.069
C5 1.270 0.580 0.809 1.264 0.533 0.790 -2.009 0.316 -2.582 0.023
C6 2.050 1.628 0.187 2.043 1.575 0.224 -0.365 -3.258 4.275 0.167
C7 1.496 1.935 -0.926 1.536 2.004 -0.970 -0.325 3.872 -6.190 0.263
S8 0.071 1.108 -1.382 0.118 1.153 -1.415 0.152 1.069 -1.331 0.050
H9 -2.296 -2.730 0.527 -2.334 -2.700 0.506 -1.152 1.712 -1.215 0.060
H10 -3.153 -2.389 -0.853 -3.152 -2.375 -0.907 -0.776 -0.551 -1.887 0.047
H11 -0.707 -1.348 1.271 -0.695 -1.364 1.246 0.190 -0.194 0.127 0.001
H12 1.419 0.101 1.714 1.482 0.049 1.730 0.546 -0.698 1.594 0.048
H13 2.926 1.972 0.636 2.930 1.988 0.679 1.135 0.787 0.267 0.014
H14 1.910 2.728 -1.636 1.921 2.778 -1.612 -0.819 -1.253 0.978 -0.024

Sum of the work: 0.823 eV. Energy above the relaxed shape: 0.827 eV

CC(=O)CCC(N)(O)O:

atom x y z x0 y0 z0 Fx Fy Fz work
C1 -3.067 0.136 0.051 -3.066 0.130 -0.019 1.013 -0.933 -2.446 0.089
C2 -1.539 0.245 -0.582 -1.643 0.115 -0.506 -7.078 0.521 10.333 0.727
O3 -1.457 -0.214 -1.595 -1.349 -0.384 -1.576 2.944 -3.265 -9.531 0.346
C4 -0.642 0.663 0.465 -0.613 0.739 0.406 1.157 5.335 -1.233 0.256
C5 0.679 0.953 -0.167 0.766 0.889 -0.214 -0.732 -3.626 -5.594 0.216
C6 1.577 -0.312 -0.240 1.616 -0.369 -0.092 1.135 4.625 6.954 0.405
N7 1.905 -0.725 1.242 1.910 -0.651 1.294 2.020 3.286 -0.394 0.116
O8 2.727 -0.024 -0.838 2.776 -0.098 -0.857 2.785 0.151 -2.131 0.083
O9 0.994 -1.318 -0.614 0.978 -1.514 -0.567 -7.074 -7.521 -6.360 0.644
H10 -3.694 -0.295 -0.835 -3.715 -0.335 -0.754 1.079 0.051 2.019 0.069
H11 -2.973 -0.466 1.002 -3.131 -0.408 0.927 -0.668 0.876 -1.093 0.119
H12 -3.432 1.134 0.090 -3.387 1.154 0.169 -0.418 0.833 1.084 0.042
H13 -1.110 1.723 0.752 -1.007 1.706 0.726 0.879 -2.012 -0.333 0.067
H14 -0.526 0.171 1.375 -0.551 0.127 1.310 -0.326 -1.537 1.207 -0.001
H15 0.523 1.197 -1.401 0.687 1.144 -1.270 0.353 -0.322 3.341 0.256
H16 1.203 1.683 0.215 1.311 1.693 0.279 2.525 3.927 2.062 0.222
H17 2.735 0.011 1.288 2.713 -0.112 1.586 -1.595 -2.782 1.216 0.370
H18 2.153 -1.734 1.427 2.125 -1.635 1.393 0.070 1.736 -0.926 0.101
H19 3.212 -0.876 -0.918 3.223 -0.941 -0.977 -0.389 0.943 -0.003 -0.033
H20 0.240 -1.150 -1.327 0.356 -1.248 -1.258 2.319 -0.284 1.827 0.211

Sum of the work: 4.305 eV. Energy above the relaxed shape: 4.284 eV